# Reaction energies, calculated (gas phase, 298.15 K, from a machine-learned potential, ±0.04 eV)

reaction: reaction enthalpy (eV) | Gibbs energy of reaction (eV)
- CC(=O)COC(=O)C(O)CN + hydrogen cyanide, C#N -> CC(O)(C#N)COC(=O)C(O)CN: -0.369 | 0.111
- CC(=O)COC(=O)C(O)CN + water, O -> CC(O)(O)COC(=O)C(O)CN: -0.252 | 0.266
- CC(=O)COC(=O)C(O)CN -> CC(=O)COC(=O)C(=O)CN + hydrogen, [H][H]: 1.058 | 0.629
- CC(=O)COC(=O)C(O)CN + methanol, CO -> COC(C)(O)COC(=O)C(O)CN: -0.344 | 0.255
- Sn1ccnn1 + chlorine, ClCl -> Sn1cc(Cl)nn1 + hydrogen chloride, Cl: -1.109 | -1.091
- Sn1ccnn1 + nitric acid, O[N+](=O)[O-] -> O=[N+]([O-])c1cnnn1S + water, O: -0.824 | -0.764
- Sn1ccnn1 + nitric acid, O[N+](=O)[O-] -> O=[N+]([O-])c1cn(S)nn1 + water, O: -1.007 | -0.960
- CC(=O)c1ccc2cc(CO)oc2c1 + methane, C -> acetaldehyde, CC=O + Cc1ccc2cc(CO)oc2c1: 0.467 | 0.336
- CC(=O)c1ccc2cc(CO)oc2c1 + chlorine, ClCl -> CC(=O)c1ccc2cc(C(O)Cl)oc2c1 + hydrogen chloride, Cl: -1.350 | -1.308
- CC(=O)c1ccc2cc(CO)oc2c1 + chlorine, ClCl -> CC(=O)c1cc(Cl)c2cc(CO)oc2c1 + hydrogen chloride, Cl: -1.265 | -1.244
- CC(=O)c1ccc2cc(CO)oc2c1 + hydroxylamine, NO -> CC(=NO)c1ccc2cc(CO)oc2c1 + water, O: -0.412 | -0.362
- OCCCc1cccc(-c2ccco2)c1 + chlorine, ClCl -> OCCC(Cl)c1cccc(-c2ccco2)c1 + hydrogen chloride, Cl: -1.313 | -1.280
- OCCCc1cccc(-c2ccco2)c1 + methane, C -> 1-propanol, CCCO + Cc1cccc(-c2ccco2)c1: 0.158 | 0.014
- OCCCc1cccc(-c2ccco2)c1 -> O=CCCc1cccc(-c2ccco2)c1 + hydrogen, [H][H]: 0.732 | 0.354
- OCCCc1cccc(-c2ccco2)c1 + chlorine, ClCl -> OCCCc1cccc(-c2occc2Cl)c1 + hydrogen chloride, Cl: -1.120 | -1.081
- Cc1ccc(CN=COC(F)(F)F)cc1 + chlorine, ClCl -> Cc1ccc(CN=COC(F)(F)F)c(Cl)c1 + hydrogen chloride, Cl: -1.325 | -1.305
- Cc1ccc(CN=COC(F)(F)F)cc1 + hydrogen, [H][H] -> Cc1ccc(CNCOC(F)(F)F)cc1: -1.027 | -0.642
- Cc1ccc(CN=COC(F)(F)F)cc1 + nitric acid, O[N+](=O)[O-] -> Cc1ccc(CN=COC(F)(F)F)c([N+](=O)[O-])c1 + water, O: -1.275 | -1.186
- Cc1ccc(CN=COC(F)(F)F)cc1 + chlorine, ClCl -> FC(F)(F)OC=NCc1ccc(CCl)cc1 + hydrogen chloride, Cl: -1.177 | -1.128
- C#CCOCc1ccc(C(F)(F)F)cc1 + chlorine, ClCl -> C#CC(Cl)OCc1ccc(C(F)(F)F)cc1 + hydrogen chloride, Cl: -1.267 | -1.228
- C#CCOCc1ccc(C(F)(F)F)cc1 + methane, C -> methoxymethylacetylene, C#CCOC + Cc1ccc(C(F)(F)F)cc1: 0.191 | 0.042
- C#CCOCc1ccc(C(F)(F)F)cc1 + methane, C -> C#CCOCc1ccc(C)cc1 + fluoroform, FC(F)F: 0.229 | 0.117
- C#CCOCc1ccc(C(F)(F)F)cc1 + chlorine, ClCl -> C#CCOCc1ccc(C(F)(F)F)cc1Cl + hydrogen chloride, Cl: -1.253 | -1.224
- CC(C)(C)c1ccc2c(S)c[nH]c2c1 + methane, C -> ethane, CC + CC(C)c1ccc2c(S)c[nH]c2c1: 0.166 | 0.094
- CC(C)(C)c1ccc2c(S)c[nH]c2c1 + methane, C -> isobutane, CC(C)C + Cc1ccc2c(S)c[nH]c2c1: 0.137 | 0.011
- CC(C)(C)c1ccc2c(S)c[nH]c2c1 + chlorine, ClCl -> CC(C)(CCl)c1ccc2c(S)c[nH]c2c1 + hydrogen chloride, Cl: -1.248 | -1.214
- CC(C)(C)c1ccc2c(S)c[nH]c2c1 + nitric acid, O[N+](=O)[O-] -> CC(C)(C)c1cc([N+](=O)[O-])c2c(S)c[nH]c2c1 + water, O: -1.180 | -1.102
- Nc1ccc(C=C=CCc2ccc(Cl)cc2)cc1 + chlorine, ClCl -> Nc1ccc(C=C=CCc2ccc(Cl)cc2)cc1Cl + hydrogen chloride, Cl: -1.333 | -1.285
- Nc1ccc(C=C=CCc2ccc(Cl)cc2)cc1 + water, O -> Nc1ccc(CC(O)=CCc2ccc(Cl)cc2)cc1: -1.015 | -0.509
- Nc1ccc(C=C=CCc2ccc(Cl)cc2)cc1 + hydrogen, [H][H] -> Nc1ccc(C=CCCc2ccc(Cl)cc2)cc1: -1.697 | -1.313
- Nc1ccc(C=C=CCc2ccc(Cl)cc2)cc1 + hydrogen bromide, Br -> Nc1ccc(C(Br)C=CCc2ccc(Cl)cc2)cc1: -1.068 | -0.577
- NC(=O)ON=Cc1cccc2ncnnc12 + hydrogen, [H][H] -> NC(=O)ONCc1cccc2ncnnc12: -0.823 | -0.404
- NC(=O)ON=Cc1cccc2ncnnc12 + nitric acid, O[N+](=O)[O-] -> NC(=O)ON=Cc1ccc([N+](=O)[O-])c2ncnnc12 + water, O: -0.905 | -0.846
- NC(=O)ON=Cc1cccc2ncnnc12 + chlorine, ClCl -> NC(=O)ON=Cc1ccc(Cl)c2ncnnc12 + hydrogen chloride, Cl: -1.151 | -1.128
- NC(=O)ON=Cc1cccc2ncnnc12 + nitric acid, O[N+](=O)[O-] -> NC(=O)ON=Cc1cc([N+](=O)[O-])cc2ncnnc12 + water, O: -1.145 | -1.090
- CCc1cccc2ccc(C(C)(C)C)cc12 + nitric acid, O[N+](=O)[O-] -> CCc1cccc2cc([N+](=O)[O-])c(C(C)(C)C)cc12 + water, O: -1.024 | -0.952
- CCc1cccc2ccc(C(C)(C)C)cc12 + methane, C -> ethane, CC + CCc1cccc2ccc(C(C)C)cc12: 0.174 | 0.100
- CCc1cccc2ccc(C(C)(C)C)cc12 + chlorine, ClCl -> CCc1c(Cl)ccc2ccc(C(C)(C)C)cc12 + hydrogen chloride, Cl: -1.287 | -1.261
- CCc1cccc2ccc(C(C)(C)C)cc12 + nitric acid, O[N+](=O)[O-] -> CCc1cccc2ccc(C(C)(C)C)c([N+](=O)[O-])c12 + water, O: -0.733 | -0.627
- COC(=O)OCC(N)=O + methane, C -> CCOC(=O)OC + formamide, NC=O: 0.284 | 0.186
- COC(=O)OCC(N)=O + chlorine, ClCl -> COC(=O)OC(Cl)C(N)=O + hydrogen chloride, Cl: -1.099 | -1.068
- COC(=O)OCC(N)=O + methane, C -> acetamide, CC(N)=O + dimethyl carbonate, COC(=O)OC: 0.161 | 0.040
- COC(=O)OCC(N)=O + water, O -> COC(=O)O + NC(=O)CO: 0.074 | 0.012